A distorted molecule: computed positions (Å), displacements from the relaxed shape (Å), forces (eV/Å, ±0.009) and work on the way back, half of force times distance (eV); atoms in the order of the SMILES, hydrogens last

## CC[C@H](O)CF

atom x y z dx dy dz Fx Fy Fz work
C1 -0.225 0.314 -2.008 0.165 -0.081 -0.061 -5.367 34.989 24.614 2.611
C2 0.454 0.479 -0.553 0.098 -0.100 0.081 -10.783 4.408 -3.667 0.897
C3 -0.052 -0.390 0.365 0.025 0.034 -0.051 -3.350 6.164 4.234 0.045
O4 -1.508 -0.107 0.648 -0.052 0.117 -0.024 2.426 -3.659 1.686 0.297
C5 0.670 -0.126 1.567 -0.044 0.132 -0.122 3.853 -4.515 2.675 0.546
F6 0.102 -1.070 2.509 -0.157 0.116 -0.114 1.023 0.292 -0.088 0.058
H7 -0.117 1.177 -2.576 -0.067 0.064 0.116 1.380 1.449 -1.126 0.065
H8 -1.460 0.554 -1.935 -0.001 0.023 -0.135 2.835 -1.005 0.480 0.045
H9 -0.232 -0.280 -2.414 -0.003 0.326 -0.068 1.030 -34.426 -22.256 4.856
H10 1.284 0.557 -0.864 -0.147 0.087 -0.071 12.118 -0.559 -2.648 0.821
H11 0.316 1.507 -0.190 0.131 -0.076 0.053 -0.696 0.090 -0.382 0.059
H12 0.116 -1.232 0.037 0.028 0.209 -0.002 0.836 -9.210 -2.606 0.948
H13 -1.542 -0.899 1.340 0.167 -0.074 -0.037 -0.929 2.636 -1.779 0.142
H14 0.470 0.762 2.042 -0.091 0.028 -0.070 0.088 2.370 0.536 -0.010
H15 2.098 -0.417 1.461 0.322 0.026 -0.066 -4.464 0.978 0.328 0.717

Sum of the work: 12.098 eV. Energy above the relaxed shape: 10.554 eV